# Geometry and vibrations (computed, gas phase, Å, at the energy minimum)

## CC(=O)C[C@H]1C(=O)OC[C@@H]1F, C7H9FO3

20
CC(=O)C[C@H]1C(=O)OC[C@@H]1F
H -1.65 1.08 0.07
H -0.35 3.19 -1.30
H -0.88 -3.37 -0.87
C -0.72 1.63 0.14
H -0.58 -0.74 1.81
C -0.29 -1.44 -0.17
O 1.16 1.81 -1.31
H -0.74 1.61 -2.03
O 2.60 0.40 -0.32
H -1.01 -3.16 0.89
H 1.08 -1.10 1.42
C 1.53 0.95 -0.34
C -0.42 -2.93 0.00
C 0.17 -0.65 1.03
H 0.80 1.32 1.59
O -0.52 -0.89 -1.22
F -0.95 2.72 0.97
C -0.23 2.12 -1.22
C 0.44 0.81 0.70
H 0.57 -3.36 0.15

Harmonic vibrations (cm^-1): 47, 71, 87, 112, 128, 175, 246, 276, 325, 404, 457, 490, 545, 590, 662, 728, 752, 790, 820, 887, 916, 984, 1009, 1032, 1066, 1094, 1111, 1138, 1204, 1212, 1223, 1265, 1283, 1311, 1361, 1378, 1387, 1411, 1429, 1449, 1474, 1486, 1508, 1770, 1843, 3043, 3048, 3080, 3090, 3098, 3118, 3125, 3161, 3168
Zero-point energy: 98.4 kcal/mol
Entropy at 298.15 K (vibrations below 60 cm^-1 counted as 60): 429.2 J/(mol K)
Rotational constants (GHz): 1.617, 0.888, 0.758

## C[Si](C)(C)[C@H]1C[N@]1F, C5H12FNSi

20
C[Si](C)(C)[C@H]1C[N@]1F
C 0.40 -2.05 -0.68
H 1.21 1.11 -1.44
H 0.63 -2.03 -1.75
H -1.67 -0.01 -2.20
F 3.16 1.37 -0.15
H 1.47 2.99 0.09
H -0.27 -2.89 -0.50
H -1.29 0.42 2.00
H -1.41 -1.33 1.92
H -2.36 0.87 -0.83
H 1.33 -2.22 -0.14
N 1.98 0.96 0.56
C 1.05 2.09 0.49
H -2.65 -0.85 -1.01
H 0.14 -0.57 2.28
Si -0.37 -0.44 -0.14
H 0.43 2.20 1.37
C -0.77 -0.48 1.69
C -1.90 -0.07 -1.14
C 0.87 0.93 -0.43

Harmonic vibrations (cm^-1): 45, 89, 128, 151, 164, 172, 186, 192, 211, 274, 306, 375, 470, 610, 678, 681, 703, 709, 745, 766, 787, 830, 864, 868, 874, 943, 962, 1070, 1124, 1160, 1225, 1289, 1291, 1297, 1313, 1458, 1461, 1462, 1470, 1471, 1478, 1488, 3029, 3029, 3030, 3111, 3111, 3113, 3115, 3117, 3118, 3142, 3153, 3247
Zero-point energy: 101.7 kcal/mol
Entropy at 298.15 K (vibrations below 60 cm^-1 counted as 60): 433.0 J/(mol K)
Rotational constants (GHz): 2.529, 1.029, 0.971